Reaction enthalpies from bond strengths, computed (isolated molecules, 298.15 K, bond dissociation enthalpies in kcal/mol, ±0.4 kcal/mol)

CC(Cl)C(N)=O + C (methane) -> CC(C)(Cl)C(N)=O + [H][H] (hydrogen)
Broken: C-H in CC(Cl)C(N)=O 90.0, C-H in C (methane) 104.7
Formed: C-C in CC(C)(Cl)C(N)=O 81.6, H-H in [H][H] (hydrogen) 104.1
ΔH = 194.7 - 185.7 = 9.0 kcal/mol